**Bonds broken and formed, computed (isolated molecules, 298.15 K, bond dissociation enthalpies in kJ/mol, from a machine-learned potential, ±2 kJ/mol)**

C#Cc1csc(C#N)n1 + ammonia, N -> aminoacetylene, C#CN + N#Cc1nccs1; broken C-C in C#Cc1csc(C#N)n1 586, N-H in ammonia, N 449; formed C-N in aminoacetylene, C#CN 505, C-H in N#Cc1nccs1 483; ΔH 1035 - 988 = 47 kJ/mol